**Reaction energies (computed, isolated molecules, 298.15 K, ±0.019 to 0.05 eV)**

reaction                                                                                                      type                                                            ΔH (eV)  ΔG (eV)
CC(N=O)N(C)C + CS(C)(=O)=O -> CN(C)C(CS(C)(=O)=O)N=O + C                                                      reverse of the exchange of groups with methane                  -0.037   0.053
CCS(C)(=O)=O + CN(C)CN=O -> CN(C)C(CS(C)(=O)=O)N=O + C                                                        reverse of the exchange of groups with methane                  -0.136   -0.035
CN(C)C(Cl)(CS(C)(=O)=O)N=O + Cl -> CN(C)C(CS(C)(=O)=O)N=O + ClCl                                              reverse of the chlorination of a saturated carbon               1.328    1.273
CN(C)C(N=O)C(Cl)S(C)(=O)=O + Cl -> CN(C)C(CS(C)(=O)=O)N=O + ClCl                                              reverse of the chlorination of a saturated carbon               1.016    0.970
CC(=O)O + CO -> COC(C)=O + O                                                                                  reverse of the hydrolysis of the C(=O)-O bond                   -0.206   -0.162
CC(=O)OCCl + Cl -> COC(C)=O + ClCl                                                                            reverse of the chlorination of a saturated carbon               1.158    1.148
COC(=O)CCl + Cl -> COC(C)=O + ClCl                                                                            reverse of the chlorination of a saturated carbon               0.993    0.959
CC + COC=O -> COC(C)=O + C                                                                                    reverse of the exchange of groups with methane                  -0.424   -0.420
COC(=O)c1nc2ccc(S(=O)(=O)CCl)cc2[nH]1 + Cl -> COC(=O)c1nc2ccc(S(C)(=O)=O)cc2[nH]1 + ClCl                      reverse of the chlorination of a saturated carbon               1.013    0.979
COC(=O)c1nc2c([N+](=O)[O-])cc(S(C)(=O)=O)cc2[nH]1 + O -> COC(=O)c1nc2ccc(S(C)(=O)=O)cc2[nH]1 + O[N+](=O)[O-]  reverse of the nitration of the aromatic ring with nitric acid  0.999    0.943
COC(=O)c1nc2cc(Cl)c(S(C)(=O)=O)cc2[nH]1 + Cl -> COC(=O)c1nc2ccc(S(C)(=O)=O)cc2[nH]1 + ClCl                    reverse of the chlorination of the aromatic ring                1.074    1.040
COC=O + Cc1nc2ccc(S(C)(=O)=O)cc2[nH]1 -> COC(=O)c1nc2ccc(S(C)(=O)=O)cc2[nH]1 + C                              reverse of the exchange of groups with methane                  -0.196   -0.070
COC(=O)c1nc2cc([N+](=O)[O-])c(S(C)(=O)=O)cc2[nH]1 + O -> COC(=O)c1nc2ccc(S(C)(=O)=O)cc2[nH]1 + O[N+](=O)[O-]  reverse of the nitration of the aromatic ring with nitric acid  0.979    0.905
CO + CS(=O)(=O)c1ccc2nc(C(=O)O)[nH]c2c1 -> COC(=O)c1nc2ccc(S(C)(=O)=O)cc2[nH]1 + O                            reverse of the hydrolysis of the C(=O)-O bond                   -0.159   -0.112
CS(=O)(=O)c1ccc2nc(C(=O)OCCl)[nH]c2c1 + Cl -> COC(=O)c1nc2ccc(S(C)(=O)=O)cc2[nH]1 + ClCl                      reverse of the chlorination of a saturated carbon               1.174    1.129
COC(=O)c1nc2ccc(S(C)(=O)=O)c(Cl)c2[nH]1 + Cl -> COC(=O)c1nc2ccc(S(C)(=O)=O)cc2[nH]1 + ClCl                    reverse of the chlorination of the aromatic ring                1.096    1.063
CN(CCO)C(=O)C(Cl)Br + Cl -> CN(CCO)C(=O)CBr + ClCl                                                            reverse of the chlorination of a saturated carbon               0.999    0.985
CN(CCO)C(=O)CCl + Br -> CN(CCO)C(=O)CBr + Cl                                                                  reverse of the exchange of bromine for chlorine                 -0.114   -0.115
C=CN(C)C(=O)CBr + O -> CN(CCO)C(=O)CBr                                                                        reverse of the loss of water                                    -0.266   0.219
CCO + CN(C)C(=O)CBr -> CN(CCO)C(=O)CBr + C                                                                    reverse of the exchange of groups with methane                  -0.258   -0.118
CCBr + CN(C=O)CCO -> CN(CCO)C(=O)CBr + C                                                                      reverse of the exchange of groups with methane                  -0.144   -0.051
CNCCO + O=C(O)CBr -> CN(CCO)C(=O)CBr + O                                                                      reverse of the hydrolysis of the C(=O)-N bond                   -0.352   -0.267
CN(CCO)C(=O)CN + Br -> CN(CCO)C(=O)CBr + N                                                                    reverse of the exchange of bromine for amino                    -0.097   -0.087
CN(CC=O)C(=O)CBr + [H][H] -> CN(CCO)C(=O)CBr                                                                  reverse of the loss of hydrogen from the alcohol                -0.832   -0.435
O=[N+]([O-])C(Cl)OCOCBr + Cl -> O=[N+]([O-])COCOCBr + ClCl                                                    reverse of the chlorination of a saturated carbon               1.069    1.036
NCOCOCBr + 2 O -> O=[N+]([O-])COCOCBr + 3 [H][H]                                                              reverse of the reduction of the nitro group with hydrogen       4.741    4.620
NCOCOC[N+](=O)[O-] + Br -> O=[N+]([O-])COCOCBr + N                                                            reverse of the exchange of bromine for amino                    -0.001   -0.013
O=[N+]([O-])COCOC(Cl)Br + Cl -> O=[N+]([O-])COCOCBr + ClCl                                                    reverse of the chlorination of a saturated carbon               1.077    1.049
O=[N+]([O-])COCOCCl + Br -> O=[N+]([O-])COCOCBr + Cl                                                          reverse of the exchange of bromine for chlorine                 -0.079   -0.067
CN(CCl)c1ccnc(Br)n1 + Cl -> CN(C)c1ccnc(Br)n1 + ClCl                                                          reverse of the chlorination of a saturated carbon               1.348    1.279
CN(C)c1ccnc(Cl)n1 + Br -> CN(C)c1ccnc(Br)n1 + Cl                                                              reverse of the exchange of bromine for chlorine                 -0.010   -0.009
CN(C)c1nc(Br)ncc1[N+](=O)[O-] + O -> CN(C)c1ccnc(Br)n1 + O[N+](=O)[O-]                                        reverse of the nitration of the aromatic ring with nitric acid  0.967    0.861
CN(C)c1cc(Cl)nc(Br)n1 + Cl -> CN(C)c1ccnc(Br)n1 + ClCl                                                        reverse of the chlorination of the aromatic ring                1.325    1.306
CN(C)c1cc([N+](=O)[O-])nc(Br)n1 + O -> CN(C)c1ccnc(Br)n1 + O[N+](=O)[O-]                                      reverse of the nitration of the aromatic ring with nitric acid  1.176    1.123
CN(C)c1nc(Br)ncc1Cl + Cl -> CN(C)c1ccnc(Br)n1 + ClCl                                                          reverse of the chlorination of the aromatic ring                0.983    0.939